# Electron affinities of radicals, calculated (isolated molecules, 298.15 K, machine-learned potential, ±0.02 eV)

radical                          anion                             electron affinity (eV)
CCC[C](O)C(N)=O                  CCC[C-](O)C(N)=O                  0.995
CCCC([O])C(N)=O                  CCCC([O-])C(N)=O                  2.620
CCCC(O)C([NH])=O                 CCCC(O)C([NH-])=O                 3.326
[O]P(=O)(O)OC[SiH3]              O=P([O-])(O)OC[SiH3]              4.429
COC(=O)[C]1CC(=O)N(Cl)C1         COC(=O)[C-]1CC(=O)N(Cl)C1         2.184
COC(=O)C1[CH]C(=O)N(Cl)C1        COC(=O)C1[CH-]C(=O)N(Cl)C1        2.217
CN(C)C1=C[N]c2cc(C(=O)O)ccc21    CN(C)c1c[n-]c2cc(C(=O)O)ccc12     2.299
CN(C)c1c[nH]c2cc(C([O])=O)ccc12  CN(C)c1c[nH]c2cc(C(=O)[O-])ccc12  3.477
[O]CC=CCc1ccccc1                 [O-]CC=CCc1ccccc1                 2.202